Reaction enthalpies from bond strengths, computed (isolated molecules, 298.15 K, bond dissociation enthalpies in kJ/mol, machine-learned potential, ±2 kJ/mol):

[N-]=[N+]=NCCCCO + hydrogen peroxide (OO) → [N-]=[N+]=NC(O)CCCO + water (O); broken C-H in [N-]=[N+]=NCCCCO 382, O-O in hydrogen peroxide (OO) 210; formed C-O in [N-]=[N+]=NC(O)CCCO 392, H-O in water (O) 496; ΔH 592 - 888 = -296 kJ/mol